Conformers (calculated, gas phase, atoms numbered as in the SMILES, hydrogens last, from a machine-learned potential, ±0.4 kJ/mol)

C(=C/[C@@H]1CC[C@H]2NCC[C@H]2S1)/C1CCCCCC1

conformer: shape | ΔE (kJ/mol)
1: C1-C2-C3-C4 -135°; C2-C1-C12-C13 113°; C2 on C3 axial; N7 on C6 axial; C9 on C10 equatorial | 0.00
2: C1-C2-C3-C4 -102°; C2-C1-C12-C13 120°; C2 on C3 axial; N7 on C6 axial; C9 on C10 equatorial | 0.28
3: C1-C2-C3-C4 -140°; C2-C1-C12-C13 -141° | 9.99
4: C1-C2-C3-C4 -143°; C2-C1-C12-C13 -133°; C2 on C3 equatorial; N7 on C6 equatorial; C9 on C10 axial | 11.94
5: C1-C2-C3-C4 -19°; C2-C1-C12-C13 128°; C2 on C3 axial; N7 on C6 axial; C9 on C10 equatorial | 12.18

C(=C\[C@@H]1CC[C@@H]2NCC[C@H]2S1)/C1CCCCCC1

1: C1-C2-C3-C4 136°; C2-C1-C12-C13 115°; C2 on C3 axial; N7 on C6 equatorial; C9 on C10 equatorial | 0.00
2: C1-C2-C3-C4 -6°; C2-C1-C12-C13 120°; C2 on C3 axial; N7 on C6 equatorial; C9 on C10 equatorial | 0.57
3: C1-C2-C3-C4 -115°; C2-C1-C12-C13 120°; C2 on C3 axial; N7 on C6 equatorial; C9 on C10 equatorial | 1.82
4: C1-C2-C3-C4 -10°; C2-C1-C12-C13 -12°; C2 on C3 axial; N7 on C6 equatorial; C9 on C10 equatorial | 3.79
5: C1-C2-C3-C4 -8°; C2-C1-C12-C13 -14°; C2 on C3 axial; N7 on C6 equatorial; C9 on C10 equatorial | 5.92

C=C[C@@H]1C[C@@H](/N=N/[C@@H]2CCCCO2)O[C@@H]1F

1: C1-C2-C3-C4 -121°; C4-C5-N6-N7 -115°; N6-N7-C8-C9 -91°; N7 on C8 equatorial | 0.00
2: C1-C2-C3-C4 121°; C4-C5-N6-N7 -115°; N6-N7-C8-C9 -90°; N7 on C8 equatorial | 9.73
3: C1-C2-C3-C4 -10°; C4-C5-N6-N7 100°; N6-N7-C8-C9 119°; N7 on C8 equatorial | 12.65
4: C1-C2-C3-C4 120°; C4-C5-N6-N7 -128°; N6-N7-C8-C9 109°; N7 on C8 equatorial | 13.86